Conformers (calculated, gas phase, atoms numbered as in the SMILES, hydrogens last, ±0.4 kJ/mol)

NC(=O)[C@H]1CCc2ccc(S(N)(=O)=O)cc21

{"conformer": "1", "shape": "H17-N1-C2-O3 -176°; N1-C2-C4-C5 -133°; C9-C10-S11-N12 -92°; C10-S11-N12-H26 115°", "relative_energy_kj_per_mol": 0.00}
{"conformer": "2", "shape": "H17-N1-C2-O3 -176°; N1-C2-C4-C5 -129°; C9-C10-S11-N12 99°; C10-S11-N12-H26 -109°", "relative_energy_kj_per_mol": 1.20}
{"conformer": "3", "shape": "H17-N1-C2-O3 3°; N1-C2-C4-C5 155°; C9-C10-S11-N12 84°; C10-S11-N12-H26 110°", "relative_energy_kj_per_mol": 2.33}
{"conformer": "4", "shape": "H17-N1-C2-O3 -179°; N1-C2-C4-C5 154°; C9-C10-S11-N12 -90°; C10-S11-N12-H26 -120°", "relative_energy_kj_per_mol": 5.00}

CN[C@]12CCC[C@H]1[C@H](S(=O)(=O)Nc1cccc3n[nH]nc13)OCN2

{"conformer": "1", "shape": "C1-N2-C3-C4 -67°; C7-C8-S9-O10 -56°; C8-S9-N12-C13 -55°; S9-N12-C13-C14 -44°; N2 on C3 equatorial; C4 on C3 axial; C6 on C7 equatorial; S9 on C8 equatorial", "relative_energy_kj_per_mol": 0.00}
{"conformer": "2", "shape": "C1-N2-C3-C4 -68°; C7-C8-S9-O10 48°; C8-S9-N12-C13 -64°; S9-N12-C13-C14 -61°; N2 on C3 equatorial; C4 on C3 axial; C6 on C7 equatorial; S9 on C8 equatorial", "relative_energy_kj_per_mol": 5.25}
{"conformer": "3", "shape": "C1-N2-C3-C4 175°; C7-C8-S9-O10 -171°; C8-S9-N12-C13 -63°; S9-N12-C13-C14 -48°; N2 on C3 equatorial; C4 on C3 axial; C6 on C7 equatorial; S9 on C8 equatorial", "relative_energy_kj_per_mol": 6.70}
{"conformer": "4", "shape": "C1-N2-C3-C4 156°; C7-C8-S9-O10 -53°; C8-S9-N12-C13 70°; S9-N12-C13-C14 51°; N2 on C3 equatorial; C4 on C3 axial; C6 on C7 equatorial; S9 on C8 equatorial", "relative_energy_kj_per_mol": 16.66}